Conformers (calculated, isolated molecules, atoms numbered as in the SMILES, hydrogens last, ±0.4 kJ/mol):

CC[C@H](CCCN)CC(C)(C)C

conformer: shape, energy above the lowest (kJ/mol)
- 1: C1-C2-C3-C4 -166°; C2-C3-C4-C5 70°; C3-C4-C5-C6 68°; C4-C5-C6-N7 177°; C5-C6-N7-H25 179°, 0.0
- 2: C1-C2-C3-C4 -57°; C2-C3-C4-C5 -59°; C3-C4-C5-C6 -176°; C4-C5-C6-N7 -65°; C5-C6-N7-H25 60°, 0.6
- 3: C1-C2-C3-C4 57°; C2-C3-C4-C5 56°; C3-C4-C5-C6 59°; C4-C5-C6-N7 59°; C5-C6-N7-H25 56°, 0.8
- 4: C1-C2-C3-C4 55°; C2-C3-C4-C5 162°; C3-C4-C5-C6 -177°; C4-C5-C6-N7 -64°; C5-C6-N7-H25 71°, 1.2
- 5: C1-C2-C3-C4 -55°; C2-C3-C4-C5 -62°; C3-C4-C5-C6 -177°; C4-C5-C6-N7 -63°; C5-C6-N7-H25 61°, 3.2

CC[C@H](CF)CCC(C)(C)C

- 1: C1-C2-C3-C4 -60°; C2-C3-C4-F5 -63°; C2-C3-C6-C7 -173°; C3-C6-C7-C8 175°; C6-C7-C8-C9 60°, 0.0
- 2: C1-C2-C3-C4 -177°; C2-C3-C4-F5 177°; C2-C3-C6-C7 56°; C3-C6-C7-C8 176°; C6-C7-C8-C9 178°, 0.3
- 3: C1-C2-C3-C4 -166°; C2-C3-C4-F5 -65°; C2-C3-C6-C7 -171°; C3-C6-C7-C8 178°; C6-C7-C8-C9 61°, 1.1
- 4: C1-C2-C3-C4 -74°; C2-C3-C4-F5 172°; C2-C3-C6-C7 -77°; C3-C6-C7-C8 178°; C6-C7-C8-C9 57°, 1.2
- 5: C1-C2-C3-C4 69°; C2-C3-C4-F5 171°; C2-C3-C6-C7 -59°; C3-C6-C7-C8 -174°; C6-C7-C8-C9 -60°, 1.3

CC[C@H](CN)CCO

- 1: C1-C2-C3-C4 -73°; C2-C3-C4-N5 158°; C3-C4-N5-H17 -179°; C2-C3-C6-C7 -171°; C3-C6-C7-O8 -74°; hydrogen bond O8-H···N5 1.86 Å, 0.0
- 2: C1-C2-C3-C4 -58°; C2-C3-C4-N5 -53°; C3-C4-N5-H17 -177°; C2-C3-C6-C7 60°; C3-C6-C7-O8 73°; hydrogen bond O8-H···N5 1.86 Å, 0.0
- 3: C1-C2-C3-C4 -60°; C2-C3-C4-N5 -70°; C3-C4-N5-H17 176°; C2-C3-C6-C7 171°; C3-C6-C7-O8 -83°; hydrogen bond O8-H···N5 1.94 Å, 3.9
- 4: C1-C2-C3-C4 -55°; C2-C3-C4-N5 -58°; C3-C4-N5-H17 -170°; C2-C3-C6-C7 -58°; C3-C6-C7-O8 -56°, 14.4
- 5: C1-C2-C3-C4 -58°; C2-C3-C4-N5 -61°; C3-C4-N5-H17 -71°; C2-C3-C6-C7 -177°; C3-C6-C7-O8 177°, 16.4

CCC[C@H](CC(C)C)C(=O)OC

- 1: C1-C2-C3-C4 179°; C2-C3-C4-C5 -179°; C3-C4-C5-C6 -176°; C4-C5-C6-C7 178°; C3-C4-C9-O10 -121°, 0.0
- 2: C1-C2-C3-C4 59°; C2-C3-C4-C5 177°; C3-C4-C5-C6 -177°; C4-C5-C6-C7 -58°; C3-C4-C9-O10 -118°, 0.8
- 3: C1-C2-C3-C4 -58°; C2-C3-C4-C5 -60°; C3-C4-C5-C6 -177°; C4-C5-C6-C7 -61°; C3-C4-C9-O10 61°, 3.2
- 4: C1-C2-C3-C4 177°; C2-C3-C4-C5 59°; C3-C4-C5-C6 171°; C4-C5-C6-C7 174°; C3-C4-C9-O10 98°, 3.6

CCC[C@H](CC(N)=O)C(F)(F)F

- 1: C1-C2-C3-C4 -177°; C2-C3-C4-C5 -59°; C3-C4-C5-C6 87°; C4-C5-C6-N7 -153°; C5-C6-N7-H23 -171°, 0.0
- 2: C1-C2-C3-C4 -68°; C2-C3-C4-C5 -65°; C3-C4-C5-C6 88°; C4-C5-C6-N7 -150°; C5-C6-N7-H23 -5°, 0.6
- 3: C1-C2-C3-C4 173°; C2-C3-C4-C5 -162°; C3-C4-C5-C6 71°; C4-C5-C6-N7 -153°; C5-C6-N7-H23 -172°, 1.4
- 4: C1-C2-C3-C4 -177°; C2-C3-C4-C5 -73°; C3-C4-C5-C6 154°; C4-C5-C6-N7 142°; C5-C6-N7-H23 -18°, 2.2
- 5: C1-C2-C3-C4 56°; C2-C3-C4-C5 -168°; C3-C4-C5-C6 72°; C4-C5-C6-N7 -155°; C5-C6-N7-H23 -172°, 2.7

CCC[C@H](CCC=O)C(C)=O

- 1: C1-C2-C3-C4 62°; C2-C3-C4-C5 -177°; C3-C4-C5-C6 172°; C4-C5-C6-C7 -72°; C5-C6-C7-O8 -7°, 0.0
- 2: C1-C2-C3-C4 64°; C2-C3-C4-C5 -172°; C3-C4-C5-C6 -58°; C4-C5-C6-C7 -174°; C5-C6-C7-O8 1°, 0.8
- 3: C1-C2-C3-C4 180°; C2-C3-C4-C5 -176°; C3-C4-C5-C6 64°; C4-C5-C6-C7 172°; C5-C6-C7-O8 -2°, 1.2
- 4: C1-C2-C3-C4 179°; C2-C3-C4-C5 -178°; C3-C4-C5-C6 64°; C4-C5-C6-C7 61°; C5-C6-C7-O8 -120°, 2.8
- 5: C1-C2-C3-C4 175°; C2-C3-C4-C5 54°; C3-C4-C5-C6 55°; C4-C5-C6-C7 60°; C5-C6-C7-O8 -117°, 3.1